## Molecules in contact (computed, gas phase, best geometry found, against the relaxed molecules far apart, ±0.1 kcal/mol)

pair: energy gained on contact (kcal/mol)
- N#CC[SiH2]CF with dimethyl sulfide (CSC): 5.2
- C[S@@](=O)CCS with chloroform (ClC(Cl)Cl): 7.6

21
N#CC[SiH2]CF and CSC, energy gained on contact 5.2 kcal/mol
N 0.268 3.100 -0.469
C 0.531 2.317 0.343
C 0.814 1.288 1.328
Si -0.498 -0.074 1.297
C -1.823 0.437 2.540
F -1.211 0.673 3.781
H 0.836 1.730 2.326
H 1.790 0.855 1.118
H 0.102 -1.350 1.722
H -1.157 -0.193 -0.016
H -2.328 1.358 2.241
H -2.583 -0.331 2.684
C 0.626 0.194 -2.565
S 1.506 -0.844 -1.388
C 0.575 -2.366 -1.612
H 0.724 -0.210 -3.570
H 1.066 1.186 -2.523
H -0.426 0.269 -2.293
H 0.998 -3.111 -0.943
H -0.474 -2.213 -1.362
H 0.662 -2.717 -2.638

19
C[S@@](=O)CCS and ClC(Cl)Cl, energy gained on contact 7.6 kcal/mol
C -0.107 -0.468 -2.341
S -0.187 -0.174 -0.577
O 1.131 0.399 -0.175
C -1.313 1.235 -0.654
C -1.378 1.911 0.705
S -2.140 0.904 2.006
H -1.101 -0.725 -2.704
H 0.573 -1.304 -2.492
H 0.276 0.425 -2.831
H -0.910 1.920 -1.403
H -2.289 0.862 -0.965
H -1.999 2.802 0.634
H -0.382 2.219 1.016
H -1.125 0.045 2.159
Cl 3.707 -2.156 2.349
C 2.199 -1.901 1.484
Cl 0.820 -2.048 2.578
Cl 2.044 -3.043 0.148
H 2.179 -0.903 1.061